**Proton affinities (calculated, gas phase, 298.15 K, ±0.5 kcal/mol)**

**CCCC(C)(C)O**

| ion formed | atom | proton affinity (kcal/mol) |
| --- | --- | --- |
| CCCC(C)(C)[OH2+] | O | 197.0 |

**ClN1CCCO1**

| ion formed | atom | proton affinity (kcal/mol) |
| --- | --- | --- |
| Cl[NH+]1CCCO1 | N | 200.0 |
| ClN1CCC[OH+]1 | O | 182.1 |

**NCc1csc(C2CC2)n1**

| ion formed | atom | proton affinity (kcal/mol) |
| --- | --- | --- |
| NCc1csc(C2CC2)[nH+]1 | N | 230.2 |
| [NH3+]Cc1csc(C2CC2)n1 | N | 225.5 |

**CSSCC(N)=O**

| ion formed | atom | proton affinity (kcal/mol) |
| --- | --- | --- |
| CSSCC(N)=[OH+] | O | 212.4 |

**C=CC=C(C(=O)S)c1ccc(F)cc1**

| ion formed | atom | proton affinity (kcal/mol) |
| --- | --- | --- |
| C=CC=C(C(=[OH+])S)c1ccc(F)cc1 | O | 203.4 |
| C=CC=C(C(=O)[SH2+])c1ccc(F)cc1 | S | 190.4 |

**NCOc1cccc(C=O)c1**

| ion formed | atom | proton affinity (kcal/mol) |
| --- | --- | --- |
| [NH3+]COc1cccc(C=O)c1 | N | 209.9 |
| NCOc1cccc(C=[OH+])c1 | O | 201.6 |

**CC(=O)Nc1cc(C(F)(F)F)no1**

| ion formed | atom | proton affinity (kcal/mol) |
| --- | --- | --- |
| CC(=O)Nc1cc(C(F)(F)F)[nH+]o1 | N | 201.4 |
| CC(=[OH+])Nc1cc(C(F)(F)F)no1 | O | 196.0 |

**CP(C)NC(=O)O**

| ion formed | atom | proton affinity (kcal/mol) |
| --- | --- | --- |
| C[PH+](C)NC(=O)O | P | 221.4 |
| CP(C)NC(O)=[OH+] | O | 207.3 |

**C=Cc1ccc(Cc2ccccc2)cn1**

| ion formed | atom | proton affinity (kcal/mol) |
| --- | --- | --- |
| C=Cc1ccc(Cc2ccccc2)c[nH+]1 | N | 230.7 |

**COC(=O)OCc1ccc(C#N)cc1**

| ion formed | atom | proton affinity (kcal/mol) |
| --- | --- | --- |
| COC(=[OH+])OCc1ccc(C#N)cc1 | O | 196.2 |
| COC(=O)OCc1ccc(C#[NH+])cc1 | N | 195.8 |
| COC(=O)[OH+]Cc1ccc(C#N)cc1 | O | 176.7 |
| C[OH+]C(=O)OCc1ccc(C#N)cc1 | O | 174.3 |